**Calculated reaction energies (isolated molecules, 298.15 K, machine-learned potential, ±0.02 eV)**

reaction: ΔH (eV)
CN(C)C=CO + ClCl -> CN(C=CO)CCl + Cl: -1.432